## Calculated conformers (isolated molecules, atoms numbered as in the SMILES, hydrogens last, ±0.1 kcal/mol)

### Nc1nncc(OC2CCCCCC2)n1

| conformer | shape | ΔE (kcal/mol) |
| --- | --- | --- |
| 1 | H16-N1-C2-N3 16°; C5-C6-O7-C8 179°; C6-O7-C8-C9 -80° | 0.00 |
| 2 | H16-N1-C2-N3 17°; C5-C6-O7-C8 179°; C6-O7-C8-C9 155° | 0.17 |
| 3 | H16-N1-C2-N3 161°; C5-C6-O7-C8 -180°; C6-O7-C8-C9 82° | 0.24 |
| 4 | H16-N1-C2-N3 161°; C5-C6-O7-C8 -179°; C6-O7-C8-C9 -153° | 0.44 |
| 5 | H16-N1-C2-N3 -17°; C5-C6-O7-C8 -178°; C6-O7-C8-C9 73° | 0.62 |

### Nc1nncc(SCOB(OC(F)(F)F)c2cnco2)n1

| conformer | shape | ΔE (kcal/mol) |
| --- | --- | --- |
| 1 | H22-N1-C2-N3 -15°; C5-C6-S7-C8 178°; C6-S7-C8-O9 -78°; S7-C8-O9-B10 -71°; C8-O9-B10-O11 175° | 0.00 |
| 2 | H22-N1-C2-N3 -14°; C5-C6-S7-C8 -172°; C6-S7-C8-O9 80°; S7-C8-O9-B10 -119°; C8-O9-B10-O11 167° | 1.00 |
| 3 | H22-N1-C2-N3 -165°; C5-C6-S7-C8 -11°; C6-S7-C8-O9 72°; S7-C8-O9-B10 82°; C8-O9-B10-O11 179° | 3.33 |
| 4 | H22-N1-C2-N3 165°; C5-C6-S7-C8 11°; C6-S7-C8-O9 -76°; S7-C8-O9-B10 -155°; C8-O9-B10-O11 172° | 6.35 |

### Nc1nnccc1S

| conformer | shape | ΔE (kcal/mol) |
| --- | --- | --- |
| 1 | H9-N1-C2-N3 13°; C6-C7-S8-H13 139° | 0.00 |
| 2 | H9-N1-C2-N3 -13°; C6-C7-S8-H13 15° | 0.69 |

### Nc1nncn1CN[C@@]1(C(=O)O)S[C@@H]2CCSC[C@]21CCO

| conformer | shape | ΔE (kcal/mol) |
| --- | --- | --- |
| 1 | H23-N1-C2-N3 -122°; C5-N6-C7-N8 -91°; N6-C7-N8-C9 68°; C7-N8-C9-C10 -71°; N8-C9-C10-O11 149°; S13 on C14 equatorial; C20 on C19 axial; C9 on C19 equatorial | 0.00 |
| 2 | H23-N1-C2-N3 10°; C5-N6-C7-N8 74°; N6-C7-N8-C9 69°; C7-N8-C9-C10 -62°; N8-C9-C10-O11 124°; S13 on C14 equatorial; C20 on C19 axial; C9 on C19 equatorial; hydrogen bond N1-H···O11 2.25 Å | 0.67 |
| 3 | H23-N1-C2-N3 -142°; C5-N6-C7-N8 -113°; N6-C7-N8-C9 -152°; C7-N8-C9-C10 -64°; N8-C9-C10-O11 157°; S13 on C14 equatorial; C20 on C19 axial; C9 on C19 equatorial | 2.49 |
| 4 | H23-N1-C2-N3 3°; C5-N6-C7-N8 98°; N6-C7-N8-C9 -170°; C7-N8-C9-C10 -62°; N8-C9-C10-O11 153°; S13 on C14 equatorial; C20 on C19 axial; C9 on C19 equatorial | 3.07 |
| 5 | H23-N1-C2-N3 123°; C5-N6-C7-N8 97°; N6-C7-N8-C9 -167°; C7-N8-C9-C10 -53°; N8-C9-C10-O11 84°; S13 on C14 equatorial; C20 on C19 axial; C9 on C19 equatorial; hydrogen bond O12-H···O22 1.66 Å | 3.21 |

### Nc1nncn1CN[C@@]1(C(=O)O)S[C@H]2CCSC[C@]21CCO

| conformer | shape | ΔE (kcal/mol) |
| --- | --- | --- |
| 1 | H23-N1-C2-N3 -131°; C5-N6-C7-N8 53°; N6-C7-N8-C9 85°; C7-N8-C9-C10 67°; N8-C9-C10-O11 -155°; hydrogen bond N1-H···O22 1.94 Å; hydrogen bond O12-H···N8 2.01 Å; hydrogen bond O22-H···O11 2.16 Å | 0.00 |
| 2 | H23-N1-C2-N3 130°; C5-N6-C7-N8 -113°; N6-C7-N8-C9 80°; C7-N8-C9-C10 -69°; N8-C9-C10-O11 138° | 2.60 |
| 3 | H23-N1-C2-N3 3°; C5-N6-C7-N8 71°; N6-C7-N8-C9 75°; C7-N8-C9-C10 -74°; N8-C9-C10-O11 146° | 2.86 |
| 4 | H23-N1-C2-N3 3°; C5-N6-C7-N8 -93°; N6-C7-N8-C9 -174°; C7-N8-C9-C10 -79°; N8-C9-C10-O11 161°; hydrogen bond O12-H···N8 1.91 Å | 4.65 |
| 5 | H23-N1-C2-N3 4°; C5-N6-C7-N8 56°; N6-C7-N8-C9 86°; C7-N8-C9-C10 -58°; N8-C9-C10-O11 108°; hydrogen bond N1-H···O11 2.20 Å | 5.81 |

### Nc1nncnc1/C(=N/O)C(=O)NC(=O)NC=O

| conformer | shape | ΔE (kcal/mol) |
| --- | --- | --- |
| 1 | H19-N1-C2-N3 168°; N6-C7-C8-N9 -177°; C8-N9-O10-H22 179°; C7-C8-C11-O12 92°; C8-C11-N13-C14 5°; hydrogen bond N1-H···N9 2.07 Å | 0.00 |
| 2 | H19-N1-C2-N3 -2°; N6-C7-C8-N9 -175°; C8-N9-O10-H22 179°; C7-C8-C11-O12 85°; C8-C11-N13-C14 179°; hydrogen bond N1-H···N9 2.07 Å; hydrogen bond N16-H···O12 1.87 Å | 1.41 |
| 3 | H19-N1-C2-N3 -10°; N6-C7-C8-N9 178°; C8-N9-O10-H22 -180°; C7-C8-C11-O12 -97°; C8-C11-N13-C14 -3°; hydrogen bond N1-H···N9 2.07 Å | 2.17 |
| 4 | H19-N1-C2-N3 -144°; N6-C7-C8-N9 49°; C8-N9-O10-H22 179°; C7-C8-C11-O12 55°; C8-C11-N13-C14 18°; hydrogen bond N1-H···O15 2.02 Å; hydrogen bond N13-H···O18 1.91 Å | 2.18 |